**Reaction thermochemistry, computed (isolated molecules, 298.15 K, from a machine-learned potential, ±3 kJ/mol)**

{"reaction": "Cc1ccc(CCCCl)cc1 = C=CCc1ccc(C)cc1 + Cl (hydrogen chloride)", "type": "loss of hydrogen chloride", "reaction_enthalpy_kj_per_mol": 67, "gibbs_energy_of_reaction_kj_per_mol": 21}
{"reaction": "Cc1ccc(CCCCl)cc1 + C (methane) = CCCc1ccc(C)cc1 + CCl (chloromethane)", "type": "exchange of groups with methane", "reaction_enthalpy_kj_per_mol": 24, "gibbs_energy_of_reaction_kj_per_mol": 15}
{"reaction": "NCCC=CC(=O)CC=O + C (methane) = CCC=O (propanal) + NCCC=CC=O", "type": "exchange of groups with methane", "reaction_enthalpy_kj_per_mol": 27, "gibbs_energy_of_reaction_kj_per_mol": 17}
{"reaction": "NCCC=CC(=O)CC=O + Cl (hydrogen chloride) = NCCC(Cl)CC(=O)CC=O", "type": "addition of hydrogen chloride to the C=C bond", "reaction_enthalpy_kj_per_mol": -59, "gibbs_energy_of_reaction_kj_per_mol": -8}
{"reaction": "NCC1CCC(N)C1 + ClCl (chlorine) = NCC1CC(N)CC1Cl + Cl (hydrogen chloride)", "type": "chlorination of a saturated carbon", "reaction_enthalpy_kj_per_mol": -135, "gibbs_energy_of_reaction_kj_per_mol": -132}
{"reaction": "NCC1CCC(N)C1 + ClCl (chlorine) = NCC1CCC(N)C1Cl + Cl (hydrogen chloride)", "type": "chlorination of a saturated carbon", "reaction_enthalpy_kj_per_mol": -138, "gibbs_energy_of_reaction_kj_per_mol": -136}